Conformers, calculated (isolated molecules, atoms numbered as in the SMILES, hydrogens last, ±0.4 kJ/mol):

CC(=O)O[C@H](CCl)c1ccc(Cl)cc1:

| conformer | shape | relative energy (kJ/mol) |
| --- | --- | --- |
| 1 | C1-C2-O4-C5 -178°; C2-O4-C5-C6 -157°; O4-C5-C6-Cl7 66°; O4-C5-C8-C9 -130° | 0.0 |
| 2 | C1-C2-O4-C5 -177°; C2-O4-C5-C6 -158°; O4-C5-C6-Cl7 175°; O4-C5-C8-C9 -128° | 2.1 |
| 3 | C1-C2-O4-C5 179°; C2-O4-C5-C6 -77°; O4-C5-C6-Cl7 -58°; O4-C5-C8-C9 -150° | 2.1 |
| 4 | C1-C2-O4-C5 -175°; C2-O4-C5-C6 -157°; O4-C5-C6-Cl7 174°; O4-C5-C8-C9 50° | 2.3 |
| 5 | C1-C2-O4-C5 179°; C2-O4-C5-C6 -78°; O4-C5-C6-Cl7 -60°; O4-C5-C8-C9 -41° | 8.5 |

CC(=O)O[C@H](CF)C1CCC1:

| conformer | shape | relative energy (kJ/mol) |
| --- | --- | --- |
| 1 | C1-C2-O4-C5 -179°; C2-O4-C5-C6 -80°; O4-C5-C6-F7 -66°; O4-C5-C8-C9 -172° | 0.0 |
| 2 | C1-C2-O4-C5 178°; C2-O4-C5-C6 -134°; O4-C5-C6-F7 65°; O4-C5-C8-C9 -53° | 2.4 |
| 3 | C1-C2-O4-C5 -179°; C2-O4-C5-C6 -81°; O4-C5-C6-F7 -66°; O4-C5-C8-C9 50° | 2.5 |
| 4 | C1-C2-O4-C5 -178°; C2-O4-C5-C6 -86°; O4-C5-C6-F7 179°; O4-C5-C8-C9 -170° | 4.5 |
| 5 | C1-C2-O4-C5 -177°; C2-O4-C5-C6 -86°; O4-C5-C6-F7 178°; O4-C5-C8-C9 -55° | 6.6 |

CC(=O)O[C@H](CF)[C@@H]1CO1:

| conformer | shape | relative energy (kJ/mol) |
| --- | --- | --- |
| 1 | C1-C2-O4-C5 -179°; C2-O4-C5-C6 -151°; O4-C5-C6-F7 -64°; O4-C5-C8-C9 -98° | 0.0 |
| 2 | C1-C2-O4-C5 -180°; C2-O4-C5-C6 -81°; O4-C5-C6-F7 -62°; O4-C5-C8-C9 -97° | 1.4 |
| 3 | C1-C2-O4-C5 -179°; C2-O4-C5-C6 -157°; O4-C5-C6-F7 164°; O4-C5-C8-C9 142° | 4.2 |
| 4 | C1-C2-O4-C5 -179°; C2-O4-C5-C6 -85°; O4-C5-C6-F7 167°; O4-C5-C8-C9 148° | 5.1 |
| 5 | C1-C2-O4-C5 -175°; C2-O4-C5-C6 -146°; O4-C5-C6-F7 71°; O4-C5-C8-C9 33° | 6.7 |

CC(=O)O[C@H](CF)CC1CCC1:

| conformer | shape | relative energy (kJ/mol) |
| --- | --- | --- |
| 1 | C1-C2-O4-C5 -179°; C2-O4-C5-C6 -81°; O4-C5-C6-F7 -67°; O4-C5-C8-C9 -65°; C5-C8-C9-C10 -171° | 0.0 |
| 2 | C1-C2-O4-C5 178°; C2-O4-C5-C6 -132°; O4-C5-C6-F7 65°; O4-C5-C8-C9 -67°; C5-C8-C9-C10 -173° | 0.4 |
| 3 | C1-C2-O4-C5 -178°; C2-O4-C5-C6 -80°; O4-C5-C6-F7 -70°; O4-C5-C8-C9 -178°; C5-C8-C9-C10 62° | 1.4 |
| 4 | C1-C2-O4-C5 177°; C2-O4-C5-C6 -155°; O4-C5-C6-F7 69°; O4-C5-C8-C9 -164°; C5-C8-C9-C10 63° | 2.4 |
| 5 | C1-C2-O4-C5 -180°; C2-O4-C5-C6 -80°; O4-C5-C6-F7 -69°; O4-C5-C8-C9 -174°; C5-C8-C9-C10 -77° | 2.5 |

CC(=O)O[C@H](CF)CCF:

| conformer | shape | relative energy (kJ/mol) |
| --- | --- | --- |
| 1 | C1-C2-O4-C5 -179°; C2-O4-C5-C6 -79°; O4-C5-C6-F7 -66°; O4-C5-C8-C9 -64°; C5-C8-C9-F10 -62° | 0.0 |
| 2 | C1-C2-O4-C5 -179°; C2-O4-C5-C6 -79°; O4-C5-C6-F7 -71°; O4-C5-C8-C9 176°; C5-C8-C9-F10 56° | 2.8 |
| 3 | C1-C2-O4-C5 -177°; C2-O4-C5-C6 -83°; O4-C5-C6-F7 -178°; O4-C5-C8-C9 -63°; C5-C8-C9-F10 -62° | 4.5 |
| 4 | C1-C2-O4-C5 180°; C2-O4-C5-C6 -79°; O4-C5-C6-F7 -66°; O4-C5-C8-C9 -63°; C5-C8-C9-F10 -177° | 5.5 |
| 5 | C1-C2-O4-C5 176°; C2-O4-C5-C6 -140°; O4-C5-C6-F7 66°; O4-C5-C8-C9 -64°; C5-C8-C9-F10 -179° | 5.7 |

CC(=O)O[C@H](CF)COC(F)(F)F:

| conformer | shape | relative energy (kJ/mol) |
| --- | --- | --- |
| 1 | C1-C2-O4-C5 180°; C2-O4-C5-C6 -159°; O4-C5-C6-F7 177°; O4-C5-C8-O9 61°; C5-C8-O9-C10 -177° | 0.0 |
| 2 | C1-C2-O4-C5 -178°; C2-O4-C5-C6 -82°; O4-C5-C6-F7 -68°; O4-C5-C8-O9 -70°; C5-C8-O9-C10 175° | 0.0 |
| 3 | C1-C2-O4-C5 178°; C2-O4-C5-C6 -157°; O4-C5-C6-F7 70°; O4-C5-C8-O9 68°; C5-C8-O9-C10 -172° | 0.4 |
| 4 | C1-C2-O4-C5 175°; C2-O4-C5-C6 -156°; O4-C5-C6-F7 69°; O4-C5-C8-O9 176°; C5-C8-O9-C10 101° | 5.5 |
| 5 | C1-C2-O4-C5 -174°; C2-O4-C5-C6 -87°; O4-C5-C6-F7 -180°; O4-C5-C8-O9 -59°; C5-C8-O9-C10 -66° | 8.4 |